**Computed enthalpies of isomers (isolated molecules, 298.15 K)**

C8H12O2S2 (±0.9 kJ/mol)

isomer	relative enthalpy (kJ/mol)
C=C[C@@H](S/C=C/C(C)=O)[S@](C)=O	0
C=C[C@@H](S/C=C/C(C)=O)[S@@](C)=O	2
C=C[C@@H](S/C=C\C(C)=O)[S@@](C)=O	12
C=C[C@@H](S/C=C\C(C)=O)[S@](C)=O	12

C8H16N2O (±2 kJ/mol)

isomer	relative enthalpy (kJ/mol)
C[C@@H](C(N)=O)[C@@H]1CCCCN1	0
CC(C)[C@@H]1CC(=O)N(CN)C1	16
CC(C)N1CC[C@@H](N)CC1=O	24
CC(C)(C)[C@@H]1C(=O)N[C@H]1CN	74
CC(=O)N[C@@H]1C[N@@]1C(C)(C)C	126
ON[C@@H]1CN[C@H]2CCC[C@H]2C1	225

C10H19OP (±0.9 kJ/mol)

isomer	relative enthalpy (kJ/mol)
CP(C)[C@@H]1CCC[C@H]2OCC[C@@H]12	0
CP(C)[C@@H]1CCC[C@@H]2OCC[C@@H]21	2
CP(C)[C@@H]1CCC[C@@H]2OCC[C@H]21	4
CP(C)[C@@H]1CCC[C@H]2OCC[C@H]12	29

C13H23N (±3 kJ/mol)

isomer	relative enthalpy (kJ/mol)
C1CC[C@@]23CNCC[C@H]2CCC[C@H]3C1	0
C1CC[C@@]23CCC[C@@H]2NCCC[C@@H]3C1	35
C1C[C@@H]2CCC[C@@]23CCCNC[C@H]3C1	45
C1CC[C@@H]2CNCC[C@H]3CC[C@]32CC1	133

C9H10ClN (±0.9 kJ/mol)

isomer	relative enthalpy (kJ/mol)
Nc1cccc(/C=C/CCl)c1	0
Nc1cccc(/C=C\CCl)c1	5

C7H11NO3 (±2 kJ/mol)

isomer	relative enthalpy (kJ/mol)
COC(=O)CC(=O)/C=C/CN	0
C=CO[C@@H](/C=C/CC)[N+](=O)[O-]	339

C14H19BFNO4S (±1.3 kJ/mol)

isomer	relative enthalpy (kJ/mol)
CN(C)[C@@]1(C(=O)O)C[C@@](F)(S)Cc2ccccc2[C@H]1B(O)O	0
CN(C)[C@@]1(C(=O)O)C[C@@](F)(S)Cc2ccccc2[C@@H]1B(O)O	3
CN(C)[C@@]1(C(=O)O)C[C@](F)(S)Cc2ccccc2[C@H]1B(O)O	16
CN(C)[C@@]1(C(=O)O)C[C@](F)(S)Cc2ccccc2[C@@H]1B(O)O	23

C13H26ClN3S2 (±1.2 kJ/mol)

isomer	relative enthalpy (kJ/mol)
CN(C)[C@@H]1CSC[C@H]1C[C@@H](S)[C@]1(N)CC[C@@H](Cl)[C@@H]1N	0
CN(C)[C@@H]1CSC[C@@H]1C[C@@H](S)[C@]1(N)CC[C@H](Cl)[C@H]1N	2
CN(C)[C@@H]1CSC[C@@H]1C[C@H](S)[C@@]1(N)CC[C@H](Cl)[C@@H]1N	5
CN(C)[C@@H]1CSC[C@@H]1C[C@@H](S)[C@]1(N)CC[C@@H](Cl)[C@@H]1N	5